Computed electron affinities of radicals (isolated molecules, 298.15 K, ±0.6 kcal/mol):

{"radical": "[CH2]C(=O)C(C)(C)C", "anion": "[CH2-]C(=O)C(C)(C)C", "electron_affinity_kcal_per_mol": 43.2}
{"radical": "Nc1nn(C#Cc2cncnc2CC[O])nc1C=NO", "anion": "Nc1nn(C#Cc2cncnc2CC[O-])nc1C=NO", "electron_affinity_kcal_per_mol": 54.6}
{"radical": "[NH]C(=N)CCO", "anion": "N=C([NH-])CCO", "electron_affinity_kcal_per_mol": 58.1}
{"radical": "N=C(N)CC[O]", "anion": "N=C(N)CC[O-]", "electron_affinity_kcal_per_mol": 60.6}
{"radical": "O=C1C=CC=C[C]1c1ccc(Cl)cc1", "anion": "O=c1cccc[c-]1-c1ccc(Cl)cc1", "electron_affinity_kcal_per_mol": 61.0}
{"radical": "[O]B(O)N1C=CC=CC1", "anion": "[O-]B(O)N1C=CC=CC1", "electron_affinity_kcal_per_mol": 61.2}
{"radical": "[NH]c1nn(C#Cc2cncnc2CCO)nc1C=NO", "anion": "[NH-]c1nn(C#Cc2cncnc2CCO)nc1C=NO", "electron_affinity_kcal_per_mol": 65.1}
{"radical": "Nc1nn(C#Cc2cncnc2CCO)nc1C=N[O]", "anion": "Nc1nn(C#Cc2cncnc2CCO)nc1C=N[O-]", "electron_affinity_kcal_per_mol": 66.0}
{"radical": "O=C([N]c1ncn[nH]1)NC1SCCOC2NCCC21", "anion": "O=C([N-]c1ncn[nH]1)NC1SCCOC2NCCC21", "electron_affinity_kcal_per_mol": 73.5}
{"radical": "[O]B(O)C=CC1OCN(C(F)(F)F)CC1F", "anion": "[O-]B(O)C=CC1OCN(C(F)(F)F)CC1F", "electron_affinity_kcal_per_mol": 77.8}
{"radical": "O=C(NC1=NC=N[N]1)NC1SCCOC2NCCC21", "anion": "O=C(Nc1ncn[n-]1)NC1SCCOC2NCCC21", "electron_affinity_kcal_per_mol": 78.7}
{"radical": "O=C([N]C1SCCOC2NCCC21)Nc1ncn[nH]1", "anion": "O=C([N-]C1SCCOC2NCCC21)Nc1ncn[nH]1", "electron_affinity_kcal_per_mol": 84.2}
{"radical": "O=Cc1cccc(S(=O)(=O)[N]CO)c1", "anion": "O=Cc1cccc(S(=O)(=O)[N-]CO)c1", "electron_affinity_kcal_per_mol": 86.9}
{"radical": "CC(C)(C)c1cc(C(F)(F)F)ccc1S([NH])(=O)=O", "anion": "CC(C)(C)c1cc(C(F)(F)F)ccc1S([NH-])(=O)=O", "electron_affinity_kcal_per_mol": 87.5}